Computed vibrations of c1noc2c1SCNC2, C5H6N2OS (gas phase, harmonic):

Vibrational wavenumbers, cm⁻¹: 88, 207, 268, 324, 340, 376, 457, 548, 616, 647, 668, 722, 798, 890, 900, 920, 948, 965, 1070, 1116, 1161, 1182, 1208, 1254, 1304, 1335, 1340, 1402, 1472, 1490, 1505, 1511, 1643, 3045, 3072, 3104, 3141, 3254, 3538
Zero-point energy: 71.2 kcal/mol
Entropy at 298.15 K (vibrations below 60 cm^-1 counted as 60): 354.6 J/(mol K)
Rotational constants (GHz): 2.564, 1.376, 0.925